Computed reaction energies (isolated molecules, 298.15 K, ±0.6 kcal/mol)

reaction: ΔH (kcal/mol); ΔG (kcal/mol)
CN(C)C=CCC1CC1 + [H][H] -> CC(C)CC=CN(C)C: -38.0; -30.0
CN(C)C=CCC1CC1 + [H][H] -> CCCCC=CN(C)C: -36.0; -28.4
CN(C)C=CCC1CC1 + C -> C=CN(C)C + CCC1CC1: 3.7; 1.8
CN(C)C=CCC1CC1 + C -> CC1CC1 + CC=CN(C)C: 3.1; 1.2
CCc1ccc(N)nc1 + ClCl -> CCc1cnc(N)cc1Cl + Cl: -30.3; -29.5
CCc1ccc(N)nc1 + O[N+](=O)[O-] -> CCc1ccc(N)nc1[N+](=O)[O-] + O: -28.8; -27.2
CCc1ccc(N)nc1 + ClCl -> CC(Cl)c1ccc(N)nc1 + Cl: -30.7; -29.9
CCc1ccc(N)nc1 + C -> CC + Cc1ccc(N)nc1: 2.6; 1.4